## Bond strengths, computed (isolated molecules, 298.15 K, machine-learned potential, ±2 kJ/mol)

### C#Cc1cocc1C1CC1

bond	radicals formed	bond dissociation enthalpy (kJ/mol)
C-H	C#Cc1cocc1[C]1CC1 + [H] (hydrogen atom)	415
C-H	C#Cc1cocc1C1[CH]C1 + [H] (hydrogen atom)	454
C-H	C#Cc1co[c]c1C1CC1 + [H] (hydrogen atom)	502
C-H	C#Cc1[c]occ1C1CC1 + [H] (hydrogen atom)	503
C-C	C#Cc1[c]coc1 + [CH]1CC1	506
C-H	[C]#Cc1cocc1C1CC1 + [H] (hydrogen atom)	536
C-C	[C]#C + [c]1cocc1C1CC1	614

### C#Cc1cocc1C=C

bond	radicals formed	bond dissociation enthalpy (kJ/mol)
C-H	C#Cc1cocc1[C]=C + [H] (hydrogen atom)	441
C-H	[CH]=Cc1cocc1C#C + [H] (hydrogen atom)	468
C-H	C#Cc1co[c]c1C=C + [H] (hydrogen atom)	503
C-H	C#Cc1[c]occ1C=C + [H] (hydrogen atom)	505
C-C	C#Cc1[c]coc1 + [CH]=C (vinyl radical)	521
C-H	[C]#Cc1cocc1C=C + [H] (hydrogen atom)	539
C-C	[C]#C + C=Cc1[c]coc1	613

### C#Cc1cocc1CN

bond	radicals formed	bond dissociation enthalpy (kJ/mol)
C-N	C#Cc1cocc1[CH2] + [NH2] (amino radical)	313
C-H	C#Cc1cocc1[CH]N + [H] (hydrogen atom)	346
N-H	C#Cc1cocc1C[NH] + [H] (hydrogen atom)	423
C-C	C#Cc1[c]coc1 + [CH2]N	438
C-H	C#Cc1co[c]c1CN + [H] (hydrogen atom)	503
C-H	C#Cc1[c]occ1CN + [H] (hydrogen atom)	503
C-H	[C]#Cc1cocc1CN + [H] (hydrogen atom)	538
C-C	[C]#C + NCc1[c]coc1	618

### C#Cc1cocc1CO

bond	radicals formed	bond dissociation enthalpy (kJ/mol)
C-O	C#Cc1cocc1[CH2] + [OH] (hydroxyl radical)	341
C-H	C#Cc1cocc1[CH]O + [H] (hydrogen atom)	353
O-H	C#Cc1cocc1C[O] + [H] (hydrogen atom)	439
C-C	C#Cc1[c]coc1 + [CH2]O	449
C-H	C#Cc1co[c]c1CO + [H] (hydrogen atom)	502
C-H	C#Cc1[c]occ1CO + [H] (hydrogen atom)	504
C-H	[C]#Cc1cocc1CO + [H] (hydrogen atom)	534
C-C	[C]#C + OCc1[c]coc1	615